**Calculated bonds broken and formed (isolated molecules, 298.15 K, bond dissociation enthalpies in kJ/mol, ±2 kJ/mol)**

O=[N+]([O-])CC1CCCC1 + chlorine (ClCl) → chlorocyclopentane (ClC1CCCC1) + O=[N+]([O-])CCl: ΔH -62.6 kJ/mol
  broken: C-C in O=[N+]([O-])CC1CCCC1 367.1, Cl-Cl in chlorine (ClCl) 242.0
  formed: C-Cl in chlorocyclopentane (ClC1CCCC1) 348.8, C-Cl in O=[N+]([O-])CCl 322.9